Effects of one substituent, computed (gas phase, 298.15 K, from a machine-learned potential, ±0.02 eV)

Bond dissociation enthalpy

substituent,molecule,product,bond dissociation enthalpy (eV)
4-(trifluoromethyl)phenyl,C#CCOCc1ccc(C(F)(F)F)cc1,C#CC[O] + [CH2]c1ccc(C(F)(F)F)cc1,3.225
phenyl,C#CCOCc1ccccc1,C#CC[O] + [CH2]c1ccccc1,3.235
cyano,C#CCOCC#N,C#CC[O] + [CH2]C#N,3.316
formyl,C#CCOCC=O,C#CC[O] + [CH2]C=O,3.367
acetyl,C#CCOCC(C)=O,C#CC[O] + [CH2]C(C)=O,3.453
methoxycarbonyl,C#CCOCC(=O)OC,C#CC[O] + [CH2]C(=O)OC,3.456
methylthio,C#CCOCSC,C#CC[O] + [CH2]SC,3.506
dimethylamino,C#CCOCN(C)C,C#CC[O] + [CH2]N(C)C,3.590
acetamido,C#CCOCNC(C)=O,C#CC[O] + [CH2]NC(C)=O,3.609
carbamoyl,C#CCOCC(N)=O,C#CC[O] + [CH2]C(N)=O,3.641
H,C#CCOC,C#CC[O] + [CH3],3.679
trifluoromethyl,C#CCOCC(F)(F)F,C#CC[O] + [CH2]C(F)(F)F,3.737
methyl,C#CCOCC,C#CC[O] + [CH2]C,3.774
ethyl,C#CCOCCC,C#CC[O] + [CH2]CC,3.786
isopropyl,C#CCOCC(C)C,C#CC[O] + [CH2]C(C)C,3.802
benzyl,C#CCOCCc1ccccc1,C#CC[O] + [CH2]Cc1ccccc1,3.808
methylsulfonyl,C#CCOCS(C)(=O)=O,C#CC[O] + [CH2]S(C)(=O)=O,3.824
tert-butyl,C#CCOCC(C)(C)C,C#CC[O] + [CH2]C(C)(C)C,3.829
bromo,C#CCOCBr,C#CC[O] + [CH2]Br,3.829
fluoro,C#CCOCF,C#CC[O] + [CH2]F,4.121

substituent,molecule,product,bond dissociation enthalpy (eV)
acetyl,CC(=O)c1cccc(CCC#N)c1,CC(=O)c1[c]ccc(CCC#N)c1 + [H],4.870
vinyl,C=Cc1cccc(CCC#N)c1,C=Cc1[c]ccc(CCC#N)c1 + [H],4.894
phenyl,N#CCCc1cccc(-c2ccccc2)c1,N#CCCc1cc[c]c(-c2ccccc2)c1 + [H],4.897
allyl,C=CCc1cccc(CCC#N)c1,C=CCc1[c]ccc(CCC#N)c1 + [H],4.901
H,N#CCCc1ccccc1,N#CCCc1cc[c]cc1 + [H],4.903
formyl,N#CCCc1cccc(C=O)c1,N#CCCc1cc[c]c(C=O)c1 + [H],4.931
carboxy,N#CCCc1cccc(C(=O)O)c1,N#CCCc1cc[c]c(C(=O)O)c1 + [H],4.952
ethynyl,C#Cc1cccc(CCC#N)c1,C#Cc1[c]ccc(CCC#N)c1 + [H],4.956
chloro,N#CCCc1cccc(Cl)c1,N#CCCc1cc[c]c(Cl)c1 + [H],4.978
acetoxy,CC(=O)Oc1cccc(CCC#N)c1,CC(=O)Oc1[c]ccc(CCC#N)c1 + [H],4.985
nitro,N#CCCc1cccc([N+](=O)[O-])c1,N#CCCc1cc[c]c([N+](=O)[O-])c1 + [H],5.026

Deprotonation enthalpy

substituent,molecule,product,deprotonation enthalpy (eV)
nitro,NC(S)C(=O)NC[N+](=O)[O-],NC(S)C(=O)N[CH-][N+](=O)[O-],14.861
formyl,NC(S)C(=O)NCC=O,NC(S)C(=O)N[CH-]C=O,15.065
acetyl,CC(=O)CNC(=O)C(N)S,CC(=O)[CH-]NC(=O)C(N)S,15.181
carboxy,NC(S)C(=O)NCC(=O)O,NC(S)C(=O)N[CH-]C(=O)O,15.330
methoxycarbonyl,COC(=O)CNC(=O)C(N)S,COC(=O)[CH-]NC(=O)C(N)S,15.467
methylsulfonyl,CS(=O)(=O)CNC(=O)C(N)S,CS(=O)(=O)[CH-]NC(=O)C(N)S,15.538
cyano,N#CCNC(=O)C(N)S,N#C[CH-]NC(=O)C(N)S,15.567
carbamoyl,NC(=O)CNC(=O)C(N)S,NC(=O)[CH-]NC(=O)C(N)S,15.617